**Bonds broken and formed, computed (isolated molecules, 298.15 K, bond dissociation enthalpies in kcal/mol, from a machine-learned potential, ±0.6 kcal/mol)**

O=[N+]([O-])c1ccc(-c2cncs2)cc1 + Cl (hydrogen chloride) → O=[N+]([O-])c1ccc(-c2cnc(Cl)s2)cc1 + [H][H] (hydrogen); broken C-H in O=[N+]([O-])c1ccc(-c2cncs2)cc1 111.4, Cl-H in Cl (hydrogen chloride) 103.0; formed C-Cl in O=[N+]([O-])c1ccc(-c2cnc(Cl)s2)cc1 92.8, H-H in [H][H] (hydrogen) 104.1; ΔH 214.4 - 196.9 = 17.5 kcal/mol